**Computed electron affinities of radicals (isolated molecules, 298.15 K, ±2 kJ/mol)**

radical	anion	electron affinity (kJ/mol)
C[Si](C)(C)C[N]C(=O)C(N)[SiH3]	C[Si](C)(C)C[N-]C(=O)C(N)[SiH3]	271
C[Si](C)(C)CNC(=O)[C](N)[SiH3]	C[Si](C)(C)CNC(=O)[C-](N)[SiH3]	149
COC(=O)[CH]C(=S)C1CCC1	COC(=O)[CH-]C(=S)C1CCC1	277
O=C[CH]CCC[N+](=O)[O-]	O=C[CH-]CCC[N+](=O)[O-]	225
CC(C)(C)CCc1cccc([NH])c1	CC(C)(C)CCc1cccc([NH-])c1	159
[NH]C1CCCC(CO)N1	[NH-]C1CCCC(CO)N1	130
NC1CCCC(C[O])N1	NC1CCCC(C[O-])N1	206
NC1CCCC(CO)[N]1	NC1CCCC(CO)[N-]1	156
C[N]c1coc(Cl)n1	C[N-]c1coc(Cl)n1	159
O=C[CH]C=CCF	O=C[CH-]C=CCF	213
[CH2]S(=O)(=O)c1ccc(SC)[nH]1	[CH2-]S(=O)(=O)c1ccc(SC)[nH]1	239
CSC1=CC=C(S(C)(=O)=O)[N]1	CSc1ccc(S(C)(=O)=O)[n-]1	293
O=C[C](Cc1ccc(Cl)cc1)c1ccco1	O=C[C-](Cc1ccc(Cl)cc1)c1ccco1	209
[NH]C1CCN(S)C(=O)C1	[NH-]C1CCN(S)C(=O)C1	143
NC1CCN([S])C(=O)C1	NC1CCN([S-])C(=O)C1	198